Pair of linked rings of single atoms of C and H, C12H12, calculated:

Start (Å):
C (2.04, 0.08, -0.04); C (1.53, 0.87, 0.00); C (0.92, 1.55, -0.02); C (0.03, 1.77, 0.03); C (-1.04, 1.71, 0.03); C (-1.59, 0.84, 0.04); C (-1.79, -0.03, 0.09); C (-1.49, -0.93, 0.01); C (-1.02, -1.58, -0.01); C (-0.08, -1.86, 0.02); C (0.86, -1.61, -0.02); C (1.67, -0.94, -0.10); H (3.89, -0.03, -0.02); H (3.46, -0.00, 0.98); H (2.81, -0.02, 1.57); H (1.89, -0.05, 1.80); H (1.02, 0.03, 1.71); H (0.30, -0.01, 0.87); H (0.10, 0.09, -0.08); H (0.34, -0.03, -0.86); H (0.90, 0.03, -1.65); H (1.93, 0.20, -1.82); H (2.76, -0.04, -1.58); H (3.58, -0.03, -0.95)

Relaxed: C12 and 6 H2 (hydrogen)
Energy released: 2701 kcal/mol, ±2%